Calculated reaction enthalpies from bond strengths (gas phase, 298.15 K, bond dissociation enthalpies in kJ/mol, from a machine-learned potential, ±2 kJ/mol)

O=C(O)CN1CCCO1 + Cl → O=C(O)C(Cl)N1CCCO1 + [H][H]: ΔH 69.3 kJ/mol
  broken: C-H in O=C(O)CN1CCCO1 354.8, Cl-H in Cl 431.1
  formed: C-Cl in O=C(O)C(Cl)N1CCCO1 281.2, H-H in [H][H] 435.4